# Calculated enthalpies of homolysis of O=C1CC(O)CN1S (gas phase, 298.15 K, ±0.02 eV)

| bond | radicals formed | enthalpy of homolysis (eV) |
| --- | --- | --- |
| N-S | O=C1CC(O)C[N]1 + sulfanyl radical, [SH] | 3.084 |
| S-H | O=C1CC(O)CN1[S] + hydrogen atom, [H] | 3.250 |
| C-O | O=C1C[CH]CN1S + hydroxyl radical, [OH] | 4.064 |
| C-H | O=C1CC(O)[CH]N1S + hydrogen atom, [H] | 4.104 |
| C-H | O=C1C[C](O)CN1S + hydrogen atom, [H] | 4.129 |
| C-H | O=C1[CH]C(O)CN1S + hydrogen atom, [H] | 4.202 |
| O-H | [O]C1CC(=O)N(S)C1 + hydrogen atom, [H] | 4.619 |